## Conformers (calculated, gas phase, atoms numbered as in the SMILES, hydrogens last, from a machine-learned potential, ±0.1 kcal/mol)

### CCOCO[C@H]1OCC[C@@H](NN)[C@H]1[N+](=O)[O-]

conformer,shape,ΔE (kcal/mol)
1,C1-C2-O3-C4 -86°; C2-O3-C4-O5 74°; O3-C4-O5-C6 70°; C4-O5-C6-O7 72°; C9-C10-N11-N12 -177°; O5 on C6 equatorial; N11 on C10 equatorial; N14 on C13 axial,0.00
2,C1-C2-O3-C4 178°; C2-O3-C4-O5 -68°; O3-C4-O5-C6 -58°; C4-O5-C6-O7 105°; C9-C10-N11-N12 176°; O5 on C6 axial; N11 on C10 axial; N14 on C13 equatorial; hydrogen bond N11-H···O5 2.23 Å,0.32
3,C1-C2-O3-C4 -179°; C2-O3-C4-O5 -68°; O3-C4-O5-C6 169°; C4-O5-C6-O7 85°; C9-C10-N11-N12 -69°; O5 on C6 axial; N11 on C10 axial; N14 on C13 equatorial; hydrogen bond N11-H···O5 2.17 Å,1.38
4,C1-C2-O3-C4 173°; C2-O3-C4-O5 -68°; O3-C4-O5-C6 -59°; C4-O5-C6-O7 100°; C9-C10-N11-N12 174°; O5 on C6 axial; N11 on C10 axial; N14 on C13 equatorial,1.86
5,C1-C2-O3-C4 74°; C2-O3-C4-O5 -84°; O3-C4-O5-C6 -64°; C4-O5-C6-O7 107°; C9-C10-N11-N12 -130°; O5 on C6 axial; N11 on C10 axial; N14 on C13 equatorial; hydrogen bond N11-H···O5 2.14 Å; hydrogen bond N12-H···O16 2.27 Å,2.01

### CCOCO[C@H]1OCC[C@@H](NN)[C@@H]1[N+](=O)[O-]

conformer,shape,ΔE (kcal/mol)
1,C1-C2-O3-C4 -179°; C2-O3-C4-O5 -66°; O3-C4-O5-C6 -60°; C4-O5-C6-O7 98°; C9-C10-N11-N12 -74°; O5 on C6 equatorial; N11 on C10 equatorial; N14 on C13 equatorial,0.00
2,C1-C2-O3-C4 108°; C2-O3-C4-O5 -66°; O3-C4-O5-C6 152°; C4-O5-C6-O7 73°; C9-C10-N11-N12 -163°; O5 on C6 equatorial; N11 on C10 equatorial; N14 on C13 equatorial,2.34
3,C1-C2-O3-C4 175°; C2-O3-C4-O5 70°; O3-C4-O5-C6 -165°; C4-O5-C6-O7 77°; C9-C10-N11-N12 54°; O5 on C6 equatorial; N11 on C10 equatorial; N14 on C13 equatorial,2.90
4,C1-C2-O3-C4 -78°; C2-O3-C4-O5 -69°; O3-C4-O5-C6 144°; C4-O5-C6-O7 76°; C9-C10-N11-N12 59°; O5 on C6 equatorial; N11 on C10 equatorial; N14 on C13 equatorial,3.65
5,C1-C2-O3-C4 -73°; C2-O3-C4-O5 85°; O3-C4-O5-C6 69°; C4-O5-C6-O7 72°; C9-C10-N11-N12 176°; O5 on C6 equatorial; N11 on C10 equatorial; N14 on C13 equatorial,3.99

### CCOCOCc1cc(CC)cc(NN)c1OC(F)(F)F

conformer,shape,ΔE (kcal/mol)
1,C1-C2-O3-C4 -176°; C2-O3-C4-O5 -65°; O3-C4-O5-C6 -61°; C4-O5-C6-C7 -63°; O5-C6-C7-C8 102°,0.00
2,C1-C2-O3-C4 178°; C2-O3-C4-O5 -168°; O3-C4-O5-C6 65°; C4-O5-C6-C7 69°; O5-C6-C7-C8 40°,1.25
3,C1-C2-O3-C4 82°; C2-O3-C4-O5 67°; O3-C4-O5-C6 65°; C4-O5-C6-C7 170°; O5-C6-C7-C8 107°,2.06
4,C1-C2-O3-C4 173°; C2-O3-C4-O5 70°; O3-C4-O5-C6 167°; C4-O5-C6-C7 68°; O5-C6-C7-C8 -109°,2.17
5,C1-C2-O3-C4 -176°; C2-O3-C4-O5 -69°; O3-C4-O5-C6 -162°; C4-O5-C6-C7 -66°; O5-C6-C7-C8 111°,3.44

### CCOCON[C@]1(C#N)CCCCS1

conformer,shape,ΔE (kcal/mol)
1,C1-C2-O3-C4 -93°; C2-O3-C4-O5 68°; O3-C4-O5-N6 70°; C4-O5-N6-C7 157°; O5-N6-C7-C8 -65°; N6 on C7 equatorial; C8 on C7 axial,0.00
2,C1-C2-O3-C4 -165°; C2-O3-C4-O5 -76°; O3-C4-O5-N6 88°; C4-O5-N6-C7 129°; O5-N6-C7-C8 53°; N6 on C7 axial; C8 on C7 equatorial,0.60
3,C1-C2-O3-C4 -180°; C2-O3-C4-O5 102°; O3-C4-O5-N6 -72°; C4-O5-N6-C7 131°; O5-N6-C7-C8 56°; N6 on C7 equatorial; C8 on C7 axial,0.69
4,C1-C2-O3-C4 -179°; C2-O3-C4-O5 -101°; O3-C4-O5-N6 73°; C4-O5-N6-C7 -134°; O5-N6-C7-C8 -50°; N6 on C7 equatorial; C8 on C7 axial,2.02
5,C1-C2-O3-C4 -180°; C2-O3-C4-O5 -67°; O3-C4-O5-N6 -66°; C4-O5-N6-C7 174°; O5-N6-C7-C8 -173°,3.87

### CCOCOc1cc(C(=O)N[C@H]2CCO[C@H](NN)C2)nnn1

conformer,shape,ΔE (kcal/mol)
1,C1-C2-O3-C4 178°; C2-O3-C4-O5 70°; O3-C4-O5-C6 76°; C4-O5-C6-C7 -173°; C7-C8-C9-O10 0°; N11 on C12 equatorial; N17 on C16 axial,0.00
2,C1-C2-O3-C4 81°; C2-O3-C4-O5 71°; O3-C4-O5-C6 77°; C4-O5-C6-C7 -171°; C7-C8-C9-O10 2°; N11 on C12 equatorial; N17 on C16 axial; hydrogen bond N18-H···O15 2.29 Å,0.52
3,C1-C2-O3-C4 -88°; C2-O3-C4-O5 80°; O3-C4-O5-C6 178°; C4-O5-C6-C7 -179°; C7-C8-C9-O10 -1°; N11 on C12 equatorial; N17 on C16 axial,2.67
4,C1-C2-O3-C4 169°; C2-O3-C4-O5 80°; O3-C4-O5-C6 -100°; C4-O5-C6-C7 -177°; C7-C8-C9-O10 1°; N11 on C12 equatorial; N17 on C16 axial,3.21
5,C1-C2-O3-C4 -177°; C2-O3-C4-O5 -70°; O3-C4-O5-C6 -78°; C4-O5-C6-C7 173°; C7-C8-C9-O10 -1°,4.49

### CCOCOc1cc(C(=O)N[C@H]2CCO[C@@H](NN)C2)nnn1

conformer,shape,ΔE (kcal/mol)
1,C1-C2-O3-C4 -179°; C2-O3-C4-O5 -70°; O3-C4-O5-C6 -76°; C4-O5-C6-C7 171°; C7-C8-C9-O10 -2°; N11 on C12 equatorial; N17 on C16 equatorial,0.00
2,C1-C2-O3-C4 81°; C2-O3-C4-O5 71°; O3-C4-O5-C6 76°; C4-O5-C6-C7 -173°; C7-C8-C9-O10 -1°; N11 on C12 equatorial; N17 on C16 equatorial,1.33
3,C1-C2-O3-C4 98°; C2-O3-C4-O5 -74°; O3-C4-O5-C6 -178°; C4-O5-C6-C7 179°; C7-C8-C9-O10 -1°,3.17
4,C1-C2-O3-C4 -176°; C2-O3-C4-O5 -73°; O3-C4-O5-C6 180°; C4-O5-C6-C7 -180°; C7-C8-C9-O10 -2°,3.31
5,C1-C2-O3-C4 179°; C2-O3-C4-O5 70°; O3-C4-O5-C6 76°; C4-O5-C6-C7 -171°; C7-C8-C9-O10 2°,3.91